Geometry (computed, gas phase, Å, at the energy minimum):

c1csc(-c2cc(-c3ccncc3)[nH]n2)c1, C12H9N3S:

25
c1csc(-c2cc(-c3ccncc3)[nH]n2)c1
H -0.5527 0.3384 -1.3347
H 1.1732 -0.7883 2.3037
S -1.3619 3.5267 1.9944
C -1.2206 2.4874 0.6311
H 2.1868 -3.3878 -3.0687
N 0.0631 0.8507 1.8694
C -1.8797 3.0033 -0.4549
H -2.6558 5.5486 1.5885
N 0.6374 -0.3287 1.5908
C -0.4782 1.2418 0.7150
H -3.0693 4.8153 -0.9008
C 1.3955 -2.0707 -1.5731
H 1.2864 -1.2346 -2.2487
H -1.9173 2.5067 -1.4126
H 1.9154 -5.0988 0.6499
N 2.1009 -4.3478 -1.2534
C 1.2360 -3.0648 0.5863
C 1.0465 -1.9490 -0.2287
C 1.9083 -3.2768 -2.0290
C 1.7637 -4.2234 0.0320
C 0.5013 -0.6999 0.2935
H 0.9516 -3.0522 1.6295
C -2.5026 4.2485 -0.1791
C -0.2252 0.3048 -0.3113
C -2.3027 4.6505 1.1109

Rotational constants (GHz): 1.948, 0.194, 0.178

c1csc(-c2cc(C3CC3)[nH]n2)c1, C10H10N2S:

23
c1csc(-c2cc(C3CC3)[nH]n2)c1
C 3.5228 0.3873 -0.1848
H 2.8812 0.3809 1.9227
H 4.1486 2.2407 0.8729
C -0.9905 0.0816 0.1955
N -1.0257 1.3076 0.7162
C 2.5631 0.6809 0.9332
H 3.0945 0.1335 -1.1421
H -1.5081 -2.5001 -0.9166
H 4.4373 -0.1272 0.0646
C 0.3320 -0.4181 0.1495
S -3.7359 0.2143 -0.1302
C 1.1133 0.5841 0.6804
N 0.2570 1.5841 1.0020
H 2.8134 2.4791 -0.3461
H -5.6182 -1.1156 -0.9205
C -2.3446 -1.8347 -0.7656
C -4.5502 -1.1417 -0.7861
H 0.4915 2.4757 1.3973
H -4.0026 -3.1040 -1.5009
C -2.2111 -0.5751 -0.2407
C 3.3514 1.7985 0.2963
H 0.6711 -1.3701 -0.2179
C -3.6902 -2.1615 -1.0793

Rotational constants (GHz): 2.436, 0.330, 0.298

c1csc(-c2cc[nH]n2)c1, C7H6N2S:

16
c1csc(-c2cc[nH]n2)c1
C 0.4232 -1.8247 -0.2817
H 0.2289 -1.9888 -1.3255
N 0.9682 -2.0938 1.8145
H -1.2725 2.8424 -2.3125
C -0.9460 2.3760 -1.3963
C -0.1805 0.6688 -0.0170
N 0.6097 -0.8029 1.7350
S -0.3138 2.0075 1.0550
H -1.1023 4.0608 0.0082
H 1.1268 -3.7846 0.5390
C 0.2737 -0.6274 0.4574
H 1.2701 -2.4594 2.6974
H -0.5411 0.3224 -2.1167
C -0.5514 1.0165 -1.2901
C -0.8663 3.0313 -0.2008
C 0.8734 -2.7442 0.6340

Rotational constants (GHz): 3.484, 0.767, 0.629

Brc1c[nH]c2cc(-c3ccccc3)ccc12, C14H10BrN:

26
Brc1c[nH]c2cc(-c3ccccc3)ccc12
C -1.3731 1.9410 1.2023
C 0.8849 2.2920 0.4626
C -0.2673 4.0312 1.6697
H 1.7426 4.1978 0.9347
H -2.2764 -2.0013 -1.7954
H 1.7632 1.9469 -0.0666
H 1.9543 -4.9158 -1.3804
C 1.3586 -4.0336 -1.2310
Br -1.0458 -4.9175 -2.5672
C 0.9167 -0.6877 0.0576
C -1.3890 3.2140 1.7587
C -1.3661 -0.3868 -0.7106
H -2.2420 1.3032 1.2929
H -0.2807 5.0220 2.1006
H -2.2758 3.5652 2.2677
N 1.8478 -2.9367 -0.5567
C 0.8835 -1.9585 -0.5138
H 1.7908 -0.3321 0.5869
C 0.0783 -3.7669 -1.6213
C -0.2354 1.4608 0.5473
C -0.2203 0.1041 -0.0422
H 2.7656 -2.8680 -0.1610
H -2.2297 0.2580 -0.7978
C -1.3971 -1.6449 -1.2771
C -0.2578 -2.4515 -1.1795
C 0.8702 3.5652 1.0193

Rotational constants (GHz): 1.473, 0.156, 0.143